## Calculated acidities of C=CC=CC=CCO (gas phase, 298.15 K, from a machine-learned potential, ±0.02 eV)

ion formed      atom  deprotonation enthalpy (eV)
C=CC=CC=CC[O-]  O     15.986